**Computed effects of one substituent (isolated molecules, 298.15 K, ±0.5 kcal/mol)**

Bond dissociation enthalpy

substituent: molecule, product, bond dissociation enthalpy (kcal/mol)
2-hydroxyethyl: OCCC1=CC1c1ccco1, OCCC1=[C]C1c1ccco1 + [H], 105.0
H: C1=CC1c1ccco1, [C]1=CC1c1ccco1 + [H], 105.4
methoxymethyl: COCC1=CC1c1ccco1, COCC1=[C]C1c1ccco1 + [H], 105.7
4-nitrophenyl: O=[N+]([O-])c1ccc(C2=CC2c2ccco2)cc1, O=[N+]([O-])c1ccc(C2=[C]C2c2ccco2)cc1 + [H], 105.9
amino: NC1=CC1c1ccco1, NC1=[C]C1c1ccco1 + [H], 108.7
methoxy: COC1=CC1c1ccco1, COC1=[C]C1c1ccco1 + [H], 109.0

aminomethyl: CN(C)CC(=O)NCCN, CN(C)CC(=O)[N]CCN + [H], 110.9
vinyl: C=CCNC(=O)CN(C)C, C=CC[N]C(=O)CN(C)C + [H], 110.9
hydroxymethyl: CN(C)CC(=O)NCCO, CN(C)CC(=O)[N]CCO + [H], 111.1
methylthio: CSCNC(=O)CN(C)C, CSC[N]C(=O)CN(C)C + [H], 111.3
ethynyl: C#CCNC(=O)CN(C)C, C#CC[N]C(=O)CN(C)C + [H], 111.9
mercapto: CN(C)CC(=O)NCS, CN(C)CC(=O)[N]CS + [H], 111.9
benzyl: CN(C)CC(=O)NCCc1ccccc1, CN(C)CC(=O)[N]CCc1ccccc1 + [H], 112.4
bromo: CN(C)CC(=O)NCBr, CN(C)CC(=O)[N]CBr + [H], 113.4

Deprotonation enthalpy

substituent: molecule, product, deprotonation enthalpy (kcal/mol)
acetamido: CC(=O)NC(NC(=O)c1ccccc1)C(C)=O, CC(=O)NC([N-]C(=O)c1ccccc1)C(C)=O, 338.1
ethynyl: C#CC(NC(=O)c1ccccc1)C(C)=O, C#CC([N-]C(=O)c1ccccc1)C(C)=O, 341.3
methylthio: CSC(NC(=O)c1ccccc1)C(C)=O, CSC([N-]C(=O)c1ccccc1)C(C)=O, 341.4
formyl: CC(=O)C(C=O)NC(=O)c1ccccc1, CC(=O)C(C=O)[N-]C(=O)c1ccccc1, 342.3
amino: CC(=O)C(N)NC(=O)c1ccccc1, CC(=O)C(N)[N-]C(=O)c1ccccc1, 344.7
methyl: CC(=O)C(C)NC(=O)c1ccccc1, CC(=O)C(C)[N-]C(=O)c1ccccc1, 345.4
H: CC(=O)CNC(=O)c1ccccc1, CC(=O)C[N-]C(=O)c1ccccc1, 345.7
dimethylamino: CC(=O)C(NC(=O)c1ccccc1)N(C)C, CC(=O)C([N-]C(=O)c1ccccc1)N(C)C, 347.3